## Bonds broken and formed (calculated, gas phase, 298.15 K, bond dissociation enthalpies in kcal/mol, ±0.5 kcal/mol)

CN(C)CNC(=O)NCC(N)=O + [H][H] (hydrogen) → NC(=O)CNC(N)=O + CN(C)C (trimethylamine): ΔH -8.1 kcal/mol
  broken: N-C in CN(C)CNC(=O)NCC(N)=O 88.5, H-H in [H][H] (hydrogen) 104.1
  formed: N-H in NC(=O)CNC(N)=O 108.3, C-H in CN(C)C (trimethylamine) 92.4

CN(C)CNC(=O)NCF + C (methane) → CC(=O)NCF + CN(C)CN: ΔH 13.3 kcal/mol
  broken: C-N in CN(C)CNC(=O)NCF 98.2, C-H in C (methane) 104.7
  formed: C-C in CC(=O)NCF 89.1, N-H in CN(C)CN 100.5